Relaxed molecules, calculated positions (bohr). Atoms in no particular order

atom x y z
H1 4.526 0.373 2.555
C2 -1.015 -2.605 1.407
C3 1.131 -1.143 0.950
O4 -3.200 2.602 -5.703
N5 -0.596 1.457 -2.490
H6 -0.770 6.140 -4.074
C7 0.339 -3.317 5.697
O8 0.113 5.894 -2.501
H9 -2.113 -1.148 -7.395
C10 -1.408 -3.686 3.764
H11 3.222 1.233 -1.569
H12 1.935 -1.478 -3.003
H13 3.840 -1.562 6.750
H14 0.030 -4.155 7.533
C15 2.479 -1.862 5.257
C16 1.570 -0.003 -1.623
H17 -3.128 4.147 -1.223
C18 -1.755 1.097 -4.738
O19 -1.182 -1.141 -5.829
H20 -2.377 -2.884 -0.093
H21 -3.079 -4.816 4.098
H22 -0.340 3.768 0.620
C23 -1.092 3.865 -1.287
C24 2.867 -0.777 2.891

SMILES: O=C(O)N(CO)Cc1ccccc1


atom x y z
H1 -5.780 0.938 0.513
H2 8.523 4.324 -6.106
H3 1.866 -0.179 2.861
F4 -6.464 -6.539 5.459
C5 -4.155 -5.694 6.036
F6 -4.186 -5.085 8.497
H7 0.531 -3.853 5.436
C8 -1.107 2.923 0.011
C9 1.927 2.928 -3.089
H10 7.833 2.827 -9.044
C11 -0.097 -0.728 2.933
H12 -2.394 3.126 -1.601
H13 8.282 1.017 -6.235
F14 -2.559 -7.644 5.797
H15 0.537 3.140 -4.585
C16 7.540 2.767 -7.018
H17 -1.322 4.606 1.187
C18 -1.869 0.637 1.539
C19 4.777 2.951 -6.466
C20 -3.379 -3.498 4.425
O21 3.113 3.197 -7.981
C22 -5.160 -2.154 3.046
C23 -4.395 -0.096 1.606
C24 -0.847 -2.788 4.370
H25 -7.119 -2.721 3.076
O26 4.380 2.805 -3.907
N27 1.524 2.792 -0.755

SMILES: CC(=O)O/C=N/Cc1ccc(C(F)(F)F)cc1